Calculated bond dissociation enthalpies (gas phase, 298.15 K, machine-learned potential, ±0.02 eV)

**CCc1cncc(C(F)(F)F)c1**

| bond | radicals formed | bond dissociation enthalpy (eV) |
| --- | --- | --- |
| C-C | [CH3] + [CH2]c1cncc(C(F)(F)F)c1 | 3.392 |
| C-H | C[CH]c1cncc(C(F)(F)F)c1 + [H] | 3.805 |
| C-H | [CH2]Cc1cncc(C(F)(F)F)c1 + [H] | 4.415 |
| C-C | [CH2]C + FC(F)(F)c1c[c]cnc1 | 4.506 |
| C-H | CCc1[c]ncc(C(F)(F)F)c1 + [H] | 4.646 |
| C-H | CCc1cn[c]c(C(F)(F)F)c1 + [H] | 4.691 |
| C-C | CCc1c[c]cnc1 + F[C](F)F | 4.760 |
| C-H | CCc1[c]c(C(F)(F)F)cnc1 + [H] | 4.907 |
| C-F | CCc1cncc([C](F)F)c1 + [F] | 5.167 |

**C1CCC2CCCCC2CNC1**

| bond | radicals formed | bond dissociation enthalpy (eV) |
| --- | --- | --- |
| C-H | [CH]1NCCCCC2CCCCC12 + [H] | 3.884 |
| C-H | [CH]1CCCC2CCCCC2CN1 + [H] | 3.895 |
| N-H | C1CCC2CCCCC2C[N]C1 + [H] | 3.988 |
| C-H | [CH]1CCCNCC2CCCCC12 + [H] | 4.143 |
| C-H | C1CC[C]2CCCCC2CNC1 + [H] | 4.154 |
| C-H | [CH]1CCNCC2CCCCC2C1 + [H] | 4.168 |
| C-H | C1CCC2CCCC[C]2CNC1 + [H] | 4.201 |
| C-H | [CH]1CCC2CCCCC2CNC1 + [H] | 4.235 |
| C-H | [CH]1CCCC2CCCCNCC12 + [H] | 4.285 |
| C-H | [CH]1CCCC2CNCCCCC12 + [H] | 4.302 |
| C-H | [CH]1CCC2CCCCNCC2C1 + [H] | 4.317 |
| C-H | [CH]1CCC2CNCCCCC2C1 + [H] | 4.328 |

**CC(C)(C)CNS(=O)(=O)c1cccc(CO)c1**

| bond | radicals formed | bond dissociation enthalpy (eV) |
| --- | --- | --- |
| N-S | CC(C)(C)C[NH] + O=[S](=O)c1cccc(CO)c1 | 3.228 |
| C-O | [CH2]c1cccc(S(=O)(=O)NCC(C)(C)C)c1 + [OH] | 3.533 |
| C-H | CC(C)(C)CNS(=O)(=O)c1cccc([CH]O)c1 + [H] | 3.600 |
| C-C | C[C](C)C + [CH2]NS(=O)(=O)c1cccc(CO)c1 | 3.636 |
| C-S | CC(C)(C)CN[S](=O)=O + OCc1c[c]ccc1 | 3.688 |
| C-C | [CH3] + C[C](C)CNS(=O)(=O)c1cccc(CO)c1 | 3.816 |
| C-N | [CH2]C(C)(C)C + [NH]S(=O)(=O)c1cccc(CO)c1 | 3.952 |
| C-H | CC(C)(C)[CH]NS(=O)(=O)c1cccc(CO)c1 + [H] | 4.124 |
| C-C | CC(C)(C)CNS(=O)(=O)c1c[c]ccc1 + [CH2]O | 4.317 |
| N-H | CC(C)(C)C[N]S(=O)(=O)c1cccc(CO)c1 + [H] | 4.362 |
| C-H | [CH2]C(C)(C)CNS(=O)(=O)c1cccc(CO)c1 + [H] | 4.416 |
| O-H | CC(C)(C)CNS(=O)(=O)c1cccc(C[O])c1 + [H] | 4.560 |
| C-H | CC(C)(C)CNS(=O)(=O)c1c[c]cc(CO)c1 + [H] | 4.897 |
| C-H | CC(C)(C)CNS(=O)(=O)c1cc[c]c(CO)c1 + [H] | 4.898 |
| C-H | CC(C)(C)CNS(=O)(=O)c1[c]c(CO)ccc1 + [H] | 4.946 |
| C-H | CC(C)(C)CNS(=O)(=O)c1[c]ccc(CO)c1 + [H] | 4.961 |